Bond dissociation enthalpies of N#CCCCCC=O (calculated, isolated molecules, 298.15 K, ±0.5 kcal/mol)

{"bond": "C-C", "radicals_formed": "[C]#N + [CH2]CCCC=O", "bond_dissociation_enthalpy_kcal_per_mol": 121.9}
{"bond": "C-H", "radicals_formed": "N#CC[CH]CCC=O + [H] (hydrogen atom)", "bond_dissociation_enthalpy_kcal_per_mol": 100.2}
{"bond": "C-H", "radicals_formed": "N#CCC[CH]CC=O + [H] (hydrogen atom)", "bond_dissociation_enthalpy_kcal_per_mol": 100.2}
{"bond": "C-H", "radicals_formed": "N#C[CH]CCCC=O + [H] (hydrogen atom)", "bond_dissociation_enthalpy_kcal_per_mol": 93.4}
{"bond": "C-H", "radicals_formed": "N#CCCC[CH]C=O + [H] (hydrogen atom)", "bond_dissociation_enthalpy_kcal_per_mol": 91.2}
{"bond": "C-C", "radicals_formed": "[CH2]CC#N + [CH2]CC=O", "bond_dissociation_enthalpy_kcal_per_mol": 91.0}
{"bond": "C-H", "radicals_formed": "N#CCCCC[C]=O + [H] (hydrogen atom)", "bond_dissociation_enthalpy_kcal_per_mol": 89.7}
{"bond": "C-C", "radicals_formed": "[CH2]CCCC#N + [CH]=O (formyl radical)", "bond_dissociation_enthalpy_kcal_per_mol": 83.9}
{"bond": "C-C", "radicals_formed": "[CH2]C#N + [CH2]CCC=O", "bond_dissociation_enthalpy_kcal_per_mol": 83.9}
{"bond": "C-C", "radicals_formed": "[CH2]CCC#N + [CH2]C=O", "bond_dissociation_enthalpy_kcal_per_mol": 83.4}